# Computed bonds broken and formed (isolated molecules, 298.15 K, bond dissociation enthalpies in kJ/mol, ±2 kJ/mol)

NCC(=O)CC(=O)O + hydrogen fluoride, F -> O=C(O)CF + NCC=O; broken C-C in NCC(=O)CC(=O)O 325.8, F-H in hydrogen fluoride, F 570.3; formed C-F in O=C(O)CF 435.2, C-H in NCC=O 371.8; ΔH 896.1 - 807.0 = 89.1 kJ/mol

CC(=O)OC(C)CCN + hydrogen chloride, Cl -> chloromethane, CCl + CC(=O)OCCCN; broken C-C in CC(=O)OC(C)CCN 381.4, Cl-H in hydrogen chloride, Cl 431.1; formed C-Cl in chloromethane, CCl 349.7, C-H in CC(=O)OCCCN 409.8; ΔH 812.5 - 759.5 = 53.0 kJ/mol

CC(=O)CCCC(C)C + chloromethane, CCl -> methane, C + CC(=O)CC(Cl)CC(C)C; broken H-C in CC(=O)CCCC(C)C 413.0, C-Cl in chloromethane, CCl 349.7; formed H-C in methane, C 438.0, C-Cl in CC(=O)CC(Cl)CC(C)C 356.7; ΔH 762.7 - 794.7 = -32.0 kJ/mol